**Enthalpies of isomers, computed (isolated molecules, 298.15 K)**

C14H19N3O (±0.012 eV)

isomer: enthalpy above the lowest of these (eV)
C=C[C@@H]1CCC[C@H](CCO)[C@H]1C#Cc1c[nH]nn1: 0.000
C=C[C@@H]1CCC[C@H](CCO)[C@@H]1C#Cc1c[nH]nn1: 0.032
C=C[C@@H]1CCC[C@@H](CCO)[C@H]1C#Cc1c[nH]nn1: 0.091
C=C[C@@H]1CCC[C@@H](CCO)[C@@H]1C#Cc1c[nH]nn1: 0.125

C10H10N2O2 (±0.03 eV)

Cc1ccc([C@@H]2NC(=O)NC2=O)cc1: 0.000
O=C(O)C/C=C/C=N/c1ccncc1: 1.889

C4H5NOS (±0.014 eV)

OCc1cnsc1: 0.000
CSc1ncco1: 0.095
COc1cscn1: 0.118
CC(=S)OCC#N: 0.372
CSc1ccon1: 1.100
C[S@@](=O)/C=C/C#N: 1.191

C14H23F3N2O3 (±0.014 eV)

O[C@@H]([C@H]1CC[C@@H]2OCNC[C@@H]2N1)[C@H]1C[C@@H](C(F)(F)F)CCO1: 0.000
O[C@@H]([C@@H]1CC[C@@H]2OCNC[C@H]2N1)[C@@H]1C[C@@H](C(F)(F)F)CCO1: 0.023

C21H30N2O (±0.015 eV)

O=C(Nc1ccccc1)N[C@@H]1CC[C@@H]2CCCCC[C@@H]2[C@H]2CC[C@H]21: 0.000
O=C(Nc1ccccc1)N[C@@H]1CC[C@@H]2CCCCC[C@@H]2[C@H]2CC[C@@H]21: 0.031
O=C(Nc1ccccc1)N[C@@H]1CC[C@@H]2CCCCC[C@@H]2[C@@H]2CC[C@H]21: 0.079
O=C(Nc1ccccc1)N[C@@H]1CC[C@@H]2CCCCC[C@@H]2[C@@H]2CC[C@@H]21: 0.245

C10H10BrNO (±0.02 eV)

C=Cc1cccc(NC(=O)CBr)c1: 0.000
CN(C)c1ccc2cc(Br)oc2c1: 0.877

C8H11Cl (±0.008 eV)

C=C(/C=C/C1CC1)CCl: 0.000
C=C(/C=C\C1CC1)CCl: 0.076

C7H14N2O3 (±0.01 eV)

NN[C@@]1(O)CCCC[C@@H]1C(=O)O: 0.000
NN[C@@]1(O)CCCC[C@H]1C(=O)O: 0.045